**Conformers of C=Cn1nccc1C[C@@]1(N)CCNC1, computed (gas phase, atoms numbered as in the SMILES, hydrogens last, machine-learned potential, ±0.1 kcal/mol)**

conformer: shape, relative energy (kcal/mol)
1: C1-C2-N3-N4 5°; C6-C7-C8-C9 88°; C7-C8-C9-N10 60°; C8-C9-N10-H22 180°, 0.00
2: C1-C2-N3-N4 -5°; C6-C7-C8-C9 83°; C7-C8-C9-N10 56°; C8-C9-N10-H22 -54°, 0.67
3: C1-C2-N3-N4 -3°; C6-C7-C8-C9 83°; C7-C8-C9-N10 -69°; C8-C9-N10-H22 61°, 0.99
4: C1-C2-N3-N4 4°; C6-C7-C8-C9 88°; C7-C8-C9-N10 62°; C8-C9-N10-H22 171°, 1.22
5: C1-C2-N3-N4 -6°; C6-C7-C8-C9 81°; C7-C8-C9-N10 -63°; C8-C9-N10-H22 -170°, 1.33